Isomers (calculated, isolated molecules, 298.15 K):

C13H16O2S (±0.3 kcal/mol):

isomer: enthalpy above the lowest of these (kcal/mol)
- C=C[C@@H](C[C@@H](C=C)C(=O)OC)c1cccs1: 0.0
- C=C[C@H](C[C@@H](C=C)c1cccs1)C(=O)OC: 0.1

C4H4F3NO2 (±0.2 kcal/mol):

- O=C/C=N/COC(F)(F)F: 0.0
- O=C/C=N\COC(F)(F)F: 6.0

C5H7NO3 (±0.4 kcal/mol):

- COC(=O)/C=N\C(C)=O: 0.0
- O=CCC(=O)/N=C/CO: 11.7

C8H12O2 (±0.5 kcal/mol):

- C=C[C@H](CC(=C)C)C(=O)O: 0.0
- C=CC[C@H](CC=O)C(C)=O: 7.4
- C=CC[C@H](C=O)CC(C)=O: 7.6
- C=CC[C@H](C(=O)O)C1CC1: 8.5
- C=C[C@H](CC=O)CC(C)=O: 8.6
- C=CCC(CC=O)CC=O: 15.8
- O=CC(C=O)CC1CCC1: 22.4
- CC#CC[C@H](CO)CC=O: 33.9
- C=CC[C@H](C=O)C[C@@H]1CO1: 38.1
- C#CCC[C@H](CO)CC=O: 38.1
- CC#CC[C@H](C=O)COC: 44.6
- C#CC[C@H](CC=O)COC: 47.2